Bond lengths and angles, computed (gas phase, atoms numbered as in the SMILES, hydrogens last):

CCS(=O)(=O)NC:

bond: length (Å)
C1-C2: 1.516
C2-S3: 1.770
S3=O4: 1.430
S3=O5: 1.430
S3-N6: 1.643
N6-C7: 1.462

angle: value (degrees)
C1-C2-S3: 113.1
C2-S3-O4: 106.9
C2-S3-O5: 108.7
C2-S3-N6: 103.0
O4-S3-O5: 121.1
O4-S3-N6: 109.8
O5-S3-N6: 105.9
S3-N6-C7: 118.0

N#C/C=N/OC(=O)Cc1ccc(N)cc1:

bond: length (Å)
N1#C2: 1.157
C2-C3: 1.431
C3=N4: 1.279
N4-O5: 1.386
O5-C6: 1.392
C6=O7: 1.192
C6-C8: 1.505
C8-C9: 1.512
C9:C10: 1.394
C10:C11: 1.387
C11:C12: 1.397
C12-N13: 1.395
C12:C14: 1.396
C14:C15: 1.388
C15:C9: 1.392

angle: value (degrees)
N1-C2-C3: 177.4
C2-C3-N4: 117.4
C3-N4-O5: 109.2
N4-O5-C6: 113.8
O5-C6-O7: 115.9
O5-C6-C8: 118.0
O7-C6-C8: 126.1
C6-C8-C9: 110.7
C8-C9-C10: 120.3
C8-C9-C15: 121.3
C10-C9-C15: 118.4
C9-C10-C11: 121.0
C10-C11-C12: 120.5
C11-C12-N13: 120.6

N#C[C@@H]1N[C@H]2CCCN[C@@H]2[C@@H]1S[C@H]1CCC[C@@H](O)O1:

bond: length (Å)
N1#C2: 1.156
C2-C3: 1.469
C3-N4: 1.480
N4-C5: 1.468
C5-C6: 1.510
C6-C7: 1.533
C7-C8: 1.525
C8-N9: 1.468
N9-C10: 1.443
C10-C11: 1.525
C11-S12: 1.816
S12-C13: 1.831
C13-C14: 1.540
C14-C15: 1.526
C15-C16: 1.520
C16-C17: 1.526
C17-O18: 1.400
C17-O19: 1.425
C11-C3: 1.554
O19-C13: 1.409
C10-C5: 1.520

angle: value (degrees)
N1-C2-C3: 176.5
C2-C3-N4: 112.5
C2-C3-C11: 112.9
N4-C3-C11: 106.2
C3-N4-C5: 106.8
N4-C5-C6: 117.2
N4-C5-C10: 104.3
C6-C5-C10: 110.6
C5-C6-C7: 107.0
C6-C7-C8: 111.8
C7-C8-N9: 111.1
C8-N9-C10: 108.8
N9-C10-C11: 119.2
N9-C10-C5: 111.3

N#C[C@@H]1N[C@H]2CCCN[C@@H]2[C@H]1S[C@H]1CCC[C@@H](O)O1:

bond: length (Å)
N1#C2: 1.157
C2-C3: 1.471
C3-N4: 1.476
N4-C5: 1.462
C5-C6: 1.509
C6-C7: 1.533
C7-C8: 1.526
C8-N9: 1.467
N9-C10: 1.444
C10-C11: 1.520
C11-S12: 1.802
S12-C13: 1.799
C13-C14: 1.518
C14-C15: 1.529
C15-C16: 1.527
C16-C17: 1.510
C17-O18: 1.378
C17-O19: 1.433
C11-C3: 1.571
O19-C13: 1.412
C10-C5: 1.521

angle: value (degrees)
N1-C2-C3: 178.0
C2-C3-N4: 110.2
C2-C3-C11: 110.6
N4-C3-C11: 107.7
C3-N4-C5: 104.4
N4-C5-C6: 117.3
N4-C5-C10: 104.3
C6-C5-C10: 110.5
C5-C6-C7: 107.4
C6-C7-C8: 112.2
C7-C8-N9: 110.6
C8-N9-C10: 108.6
N9-C10-C11: 116.7
N9-C10-C5: 110.5

CC(C)(C)[C@@H](O)CC(=O)CC(F)F:

bond: length (Å)
C1-C2: 1.528
C2-C3: 1.529
C2-C4: 1.527
C2-C5: 1.535
C5-O6: 1.420
C5-C7: 1.522
C7-C8: 1.504
C8=O9: 1.214
C8-C10: 1.518
C10-C11: 1.507
C11-F12: 1.355
C11-F13: 1.363

angle: value (degrees)
C1-C2-C3: 108.7
C1-C2-C4: 109.9
C1-C2-C5: 109.8
C3-C2-C4: 109.3
C3-C2-C5: 107.9
C4-C2-C5: 111.2
C2-C5-O6: 108.1
C2-C5-C7: 114.4
O6-C5-C7: 109.6
C5-C7-C8: 112.9
C7-C8-O9: 123.3
C7-C8-C10: 117.3
O9-C8-C10: 119.4
C8-C10-C11: 109.2

CC(=O)O[C@@H]1CCC=C1c1ccc(F)cc1:

bond: length (Å)
C1-C2: 1.500
C2=O3: 1.205
C2-O4: 1.346
O4-C5: 1.452
C5-C6: 1.526
C6-C7: 1.536
C7-C8: 1.501
C8=C9: 1.342
C9-C10: 1.468
C10:C11: 1.398
C11:C12: 1.391
C12:C13: 1.380
C13-F14: 1.343
C13:C15: 1.385
C15:C16: 1.386
C9-C5: 1.507
C16:C10: 1.400

angle: value (degrees)
C1-C2-O3: 125.5
C1-C2-O4: 110.8
O3-C2-O4: 123.7
C2-O4-C5: 115.4
O4-C5-C6: 111.4
O4-C5-C9: 106.5
C6-C5-C9: 104.0
C5-C6-C7: 105.1
C6-C7-C8: 102.7
C7-C8-C9: 112.7
C8-C9-C10: 127.9
C8-C9-C5: 109.7
C10-C9-C5: 122.4
C9-C10-C11: 120.7